Bond dissociation enthalpies (calculated, gas phase, 298.15 K, from a machine-learned potential, ±2 kJ/mol)

**FC(Cl)c1ccc(C(F)(F)F)cc1**

{"bond": "C-F", "radicals_formed": "F[C](F)c1ccc(C(F)Cl)cc1 + [F] (fluorine atom)", "bond_dissociation_enthalpy_kj_per_mol": 495}
{"bond": "C-H", "radicals_formed": "FC(Cl)c1c[c]c(C(F)(F)F)cc1 + [H] (hydrogen atom)", "bond_dissociation_enthalpy_kj_per_mol": 479}
{"bond": "C-H", "radicals_formed": "FC(Cl)c1[c]cc(C(F)(F)F)cc1 + [H] (hydrogen atom)", "bond_dissociation_enthalpy_kj_per_mol": 477}
{"bond": "C-C", "radicals_formed": "FC(Cl)c1cc[c]cc1 + F[C](F)F", "bond_dissociation_enthalpy_kj_per_mol": 460}
{"bond": "C-C", "radicals_formed": "F[CH]Cl + FC(F)(F)c1cc[c]cc1", "bond_dissociation_enthalpy_kj_per_mol": 428}
{"bond": "C-F", "radicals_formed": "[F] (fluorine atom) + FC(F)(F)c1ccc([CH]Cl)cc1", "bond_dissociation_enthalpy_kj_per_mol": 412}
{"bond": "C-H", "radicals_formed": "F[C](Cl)c1ccc(C(F)(F)F)cc1 + [H] (hydrogen atom)", "bond_dissociation_enthalpy_kj_per_mol": 369}
{"bond": "C-Cl", "radicals_formed": "F[CH]c1ccc(C(F)(F)F)cc1 + [Cl] (chlorine atom)", "bond_dissociation_enthalpy_kj_per_mol": 300}

**FC(Cl)c1ccc(Cl)cc1**

{"bond": "C-H", "radicals_formed": "FC(Cl)c1c[c]c(Cl)cc1 + [H] (hydrogen atom)", "bond_dissociation_enthalpy_kj_per_mol": 480}
{"bond": "C-H", "radicals_formed": "FC(Cl)c1[c]cc(Cl)cc1 + [H] (hydrogen atom)", "bond_dissociation_enthalpy_kj_per_mol": 474}
{"bond": "C-C", "radicals_formed": "F[CH]Cl + Clc1cc[c]cc1", "bond_dissociation_enthalpy_kj_per_mol": 431}
{"bond": "C-F", "radicals_formed": "[F] (fluorine atom) + Cl[CH]c1ccc(Cl)cc1", "bond_dissociation_enthalpy_kj_per_mol": 413}
{"bond": "C-Cl", "radicals_formed": "FC(Cl)c1cc[c]cc1 + [Cl] (chlorine atom)", "bond_dissociation_enthalpy_kj_per_mol": 405}
{"bond": "C-H", "radicals_formed": "F[C](Cl)c1ccc(Cl)cc1 + [H] (hydrogen atom)", "bond_dissociation_enthalpy_kj_per_mol": 369}
{"bond": "C-Cl", "radicals_formed": "F[CH]c1ccc(Cl)cc1 + [Cl] (chlorine atom)", "bond_dissociation_enthalpy_kj_per_mol": 302}

**FC(Cl)c1cccs1**

{"bond": "C-H", "radicals_formed": "FC(Cl)c1cc[c]s1 + [H] (hydrogen atom)", "bond_dissociation_enthalpy_kj_per_mol": 493}
{"bond": "C-H", "radicals_formed": "FC(Cl)c1c[c]cs1 + [H] (hydrogen atom)", "bond_dissociation_enthalpy_kj_per_mol": 486}
{"bond": "C-H", "radicals_formed": "FC(Cl)c1[c]ccs1 + [H] (hydrogen atom)", "bond_dissociation_enthalpy_kj_per_mol": 485}
{"bond": "C-C", "radicals_formed": "F[CH]Cl + [c]1cccs1", "bond_dissociation_enthalpy_kj_per_mol": 446}
{"bond": "C-F", "radicals_formed": "[F] (fluorine atom) + Cl[CH]c1cccs1", "bond_dissociation_enthalpy_kj_per_mol": 402}
{"bond": "C-H", "radicals_formed": "F[C](Cl)c1cccs1 + [H] (hydrogen atom)", "bond_dissociation_enthalpy_kj_per_mol": 364}
{"bond": "C-Cl", "radicals_formed": "F[CH]c1cccs1 + [Cl] (chlorine atom)", "bond_dissociation_enthalpy_kj_per_mol": 294}